Tautomers, calculated (isolated molecules, 298.15 K, ±0.02 eV)

| tautomer A | tautomer B | ΔH (A to B) (eV) | ΔG (A to B) (eV) |
| --- | --- | --- | --- |
| CC(C)(C)CNC=C(N)O | CC(C)(C)CNCC(N)=O | -0.931 | -0.936 |
| CC(C)(C)CNCC(=N)O | CC(C)(C)CNCC(N)=O | -0.532 | -0.553 |
| CN(C)C=C(O)C(=O)O | CN(C)CC(=O)C(=O)O | 0.120 | 0.134 |
| CSCSC(O)=Cc1ccc(C#N)cc1 | CSCSC(=O)Cc1ccc(C#N)cc1 | -0.569 | -0.568 |
| NCC1CC(c2ccccc2)CC=C1O | NCC1CC(c2ccccc2)CCC1=O | -0.338 | -0.353 |
| NCC1=C(O)CCC(c2ccccc2)C1 | NCC1CC(c2ccccc2)CCC1=O | -0.272 | -0.279 |